Computed heats of reaction (gas phase, 298.15 K, from a machine-learned potential, ±3 kJ/mol)

reaction: type; reaction enthalpy (kJ/mol); Gibbs energy of reaction (kJ/mol); log10 K
N#Cc1ccc(O)o1 + nitric acid (O[N+](=O)[O-]) = N#Cc1oc(O)cc1[N+](=O)[O-] + water (O): nitration of the aromatic ring with nitric acid; -92; -87; 15.2
N#Cc1ccc(O)o1 + nitric acid (O[N+](=O)[O-]) = N#Cc1cc([N+](=O)[O-])c(O)o1 + water (O): nitration of the aromatic ring with nitric acid; -127; -118; 20.7